Geometry (calculated, gas phase, Å, at the energy minimum):

C=C(C)CC(=O)NC[S@@](C)=O, C7H13NO2S:

24
C7H13NO2S
H -1.654 -1.533 3.549
H -1.496 -0.687 1.990
O -0.307 1.877 1.183
H 1.319 0.631 2.360
C -1.048 -0.842 2.969
H -1.201 2.026 -1.162
C -0.207 0.366 -2.109
H 2.345 -0.630 1.612
H 1.447 0.631 -3.456
H -1.366 -1.398 -2.163
H -1.879 0.449 -0.772
H 1.649 1.415 -1.883
H 0.562 2.114 -3.069
C -0.176 0.995 0.353
H 0.619 -0.829 -0.127
O 0.341 -2.730 1.771
C 1.325 -0.287 1.776
S 0.547 -1.626 2.745
H -0.926 0.103 3.494
C 0.929 1.169 -2.666
C -0.947 0.987 -0.958
H 0.010 -1.292 -3.394
C -0.538 -0.839 -2.579
N 0.652 -0.071 0.537

Rotational constants (GHz): 1.599, 0.547, 0.483

CSc1cnc(C)c2c(/C=N/O)cccc12, C12H12N2OS:

28
C12H12N2OS
S -2.584 2.141 -1.917
C -3.853 1.721 -0.697
H -4.653 2.447 -0.821
C 1.460 -2.264 -1.237
C -0.571 0.906 -0.402
H 0.132 2.802 2.330
C 0.444 -1.154 -1.236
H -3.459 1.788 0.314
H -1.283 2.809 0.303
C 1.937 -1.315 1.444
H 1.541 -2.629 -2.257
C 0.166 1.976 1.635
C 1.092 -0.184 1.025
H -1.857 -0.199 -3.338
H 2.437 -1.934 -0.892
H 4.495 -1.981 2.774
C -0.623 1.981 0.517
C -1.240 -0.148 -2.451
H 1.590 -2.337 1.342
C 0.328 -0.177 -0.187
H 1.582 0.846 2.811
N -0.312 -1.124 -2.314
N 3.062 -1.080 1.999
H -4.238 0.722 -0.882
C -1.398 0.881 -1.563
O 3.658 -2.278 2.410
H 1.143 -3.096 -0.609
C 1.003 0.880 1.899

Rotational constants (GHz): 0.970, 0.295, 0.235

CSc1cnc(C)c2c(/C=N\O)cccc12, C12H12N2OS:

28
C12H12N2OS
C 1.247 -0.797 2.463
O 4.094 -0.418 -0.688
H -5.493 -0.711 -1.215
S -3.283 -0.008 -1.437
H -1.304 1.002 -2.644
H 5.002 -0.730 -0.679
H -2.995 -1.188 1.270
H 2.793 1.352 1.636
C -1.946 -0.193 -0.311
C 0.761 1.393 -2.323
H 2.806 1.686 -1.709
C -0.471 0.918 -1.961
C 1.838 1.297 -1.429
C 1.686 0.722 -0.185
H 2.127 -1.252 2.011
C 0.177 -0.503 1.448
H -4.854 -0.270 0.377
H -4.427 -1.839 -0.361
C 2.863 0.794 0.713
N 4.031 0.319 0.501
C -0.666 0.310 -0.700
C -4.635 -0.789 -0.553
H 0.824 -1.480 3.193
H 1.569 0.102 2.986
C -2.056 -0.793 0.915
N -1.013 -0.961 1.765
C 0.421 0.187 0.209
H 0.906 1.851 -3.291

Rotational constants (GHz): 0.972, 0.310, 0.245